## Deprotonation enthalpies, computed (gas phase, 298.15 K, ±2 kJ/mol)

### CS(=O)(=O)CCc1cccc(C2CC2)c1

ion formed: atom, deprotonation enthalpy (kJ/mol)
CS(=O)(=O)[CH-]Cc1cccc(C2CC2)c1: C, 1529.8
[CH2-]S(=O)(=O)CCc1cccc(C2CC2)c1: C, 1531.9

### CS(=O)(=O)CCc1cccc(CO)c1

CS(=O)(=O)CCc1cccc(C[O-])c1: O, 1506.2
CS(=O)(=O)[CH-]Cc1cccc(CO)c1: C, 1520.1
[CH2-]S(=O)(=O)CCc1cccc(CO)c1: C, 1520.3

### CS(=O)(=O)CCc1cccc(Cl)c1

CS(=O)(=O)[CH-]Cc1cccc(Cl)c1: C, 1515.7
[CH2-]S(=O)(=O)CCc1cccc(Cl)c1: C, 1517.9

### CS(=O)(=O)CCc1cccc(S(C)(=O)=O)c1

CS(=O)(=O)[CH-]Cc1cccc(S(C)(=O)=O)c1: C, 1487.3
[CH2-]S(=O)(=O)CCc1cccc(S(C)(=O)=O)c1: C, 1488.2
[CH2-]S(=O)(=O)c1cccc(CCS(C)(=O)=O)c1: C, 1495.3